# Computed isomers of C4H2F3NO2S (isolated molecules, 298.15 K, ±2 kJ/mol)

isomer: enthalpy above the lowest of these (kJ/mol)
FC(F)(F)Oc1conc1S: 17
FC(F)(F)Oc1cc(S)no1: 0